# Tautomers, calculated (gas phase, 298.15 K, ±0.5 kcal/mol)

| tautomer A | tautomer B | ΔH (A to B) (kcal/mol) | ΔG (A to B) (kcal/mol) |
| --- | --- | --- | --- |
| CSC(O)C(=O)OCC(F)(F)F | CSC(O)=C(O)OCC(F)(F)F | 24.3 | 23.9 |
| CSC(O)C(=O)OCC(F)(F)F | CSC(=O)C(O)OCC(F)(F)F | 5.5 | 5.0 |
| CSC(O)C(=O)OCC1CC1 | CSC(O)=C(O)OCC1CC1 | 25.5 | 25.0 |
| CSC(O)C(=O)OCC1CC1 | CSC(=O)C(O)OCC1CC1 | 8.2 | 7.6 |
| CSC(O)C(=O)OCCc1ccccc1 | CSC(=O)C(O)OCCc1ccccc1 | 7.4 | 7.3 |
| CSC(O)C(=O)OCCc1ccccc1 | CSC(O)=C(O)OCCc1ccccc1 | 25.6 | 24.8 |
| CSC(O)C(=O)OCNC(C)=O | CSC(=O)C(O)OCNC(C)=O | 6.2 | 5.4 |
| CSC(O)C(=O)OCNC(C)=O | C=C(O)NCOC(=O)C(O)SC | 23.2 | 24.2 |
| CSC(O)C(=O)OCNC(C)=O | CSC(O)C(=O)OCN=C(C)O | 12.8 | 13.2 |
| CSC(O)C(=O)OCNC(C)=O | C=C(O)NCOC(O)C(=O)SC | 29.7 | 29.6 |
| CSC(O)C(=O)OCS | CSC(O)=C(O)OCS | 23.9 | 23.4 |
| CSC(O)C(=O)OCS | CSC(=O)C(O)OCS | 5.4 | 5.1 |
| CSC(O)C(=O)OCS(C)(=O)=O | CSC(=O)C(O)OCS(C)(=O)=O | 2.4 | 1.8 |
| CSC(O)C(=O)OCS(C)(=O)=O | CSC(O)=C(O)OCS(C)(=O)=O | 21.5 | 20.9 |
| CSCOC(=O)C(C)O | CSCOC(O)=C(C)O | 25.0 | 24.9 |
| CSCOC(=O)C(C)O | CSCOC(O)C(C)=O | 11.0 | 10.7 |
| CSCOC(=O)C(C)O | C=C(O)C(O)OCSC | 25.6 | 25.5 |
| CSCOC(=O)C(O)C#N | CSCOC(O)C(=O)C#N | 18.5 | 17.9 |
| CSCOC(=O)C(O)C#N | CSCOC(O)=C(O)C#N | 20.4 | 20.2 |
| CSCOC(=O)C(O)C(C)(C)C | CSCOC(O)=C(O)C(C)(C)C | 27.9 | 28.0 |
| CSCOC(=O)C(O)C(C)(C)C | CSCOC(O)C(=O)C(C)(C)C | 12.5 | 12.5 |
| CSCOC(=O)C(O)C(C)=O | CSCOC(O)C(=O)C(C)=O | 17.8 | 17.2 |
| CSCOC(=O)C(O)C(C)=O | CSCOC(=O)C(O)=C(C)O | 2.8 | 2.9 |
| CSCOC(=O)C(O)C(C)=O | C=C(O)C(O)=C(O)OCSC | 31.6 | 32.2 |
| CSCOC(=O)C(O)C(C)=O | C=C(O)C(O)C(=O)OCSC | 11.5 | 12.0 |
| CSCOC(=O)C(O)C(F)(F)F | CSCOC(O)C(=O)C(F)(F)F | 20.1 | 19.8 |
| CSCOC(=O)C(O)C(F)(F)F | CSCOC(O)=C(O)C(F)(F)F | 25.8 | 25.6 |
| CSCOC(=O)C(O)C(N)=O | CSCOC(O)=C(O)C(=N)O | 32.1 | 32.1 |
| CSCOC(=O)C(O)C(N)=O | CSCOC(=O)C(O)=C(N)O | 11.6 | 11.0 |
| CSCOC(=O)C(O)C(N)=O | CSCOC(O)=C(O)C(N)=O | 17.2 | 17.4 |
| CSCOC(=O)C(O)C(N)=O | CSCOC(=O)C(=O)C(N)O | 22.9 | 21.8 |